Computed proton affinities of O=CC(c1ccccc1)c1ccncc1 (gas phase, 298.15 K, ±0.6 kcal/mol)

ion formed	atom	proton affinity (kcal/mol)
O=CC(c1ccccc1)c1cc[nH+]cc1	N	228.8
[OH+]=CC(c1ccccc1)c1ccncc1	O	193.9